# Electron affinities of radicals, computed (isolated molecules, 298.15 K, machine-learned potential, ±2 kJ/mol)

{"radical": "CN(C)[C](N)C(=O)NCC#N", "anion": "CN(C)[C-](N)C(=O)NCC#N", "electron_affinity_kj_per_mol": 135}
{"radical": "CN(C)C([NH])C(=O)NCC#N", "anion": "CN(C)C([NH-])C(=O)NCC#N", "electron_affinity_kj_per_mol": 191}
{"radical": "CN(C)C(N)C(=O)[N]CC#N", "anion": "CN(C)C(N)C(=O)[N-]CC#N", "electron_affinity_kj_per_mol": 338}
{"radical": "CN(C)C(N)C(=O)N[CH]C#N", "anion": "CN(C)C(N)C(=O)N[CH-]C#N", "electron_affinity_kj_per_mol": 150}
{"radical": "[C]#CC(C)Br", "anion": "[C-]#CC(C)Br", "electron_affinity_kj_per_mol": 333}
{"radical": "C=C[C]1CCCC1=O", "anion": "C=C[C-]1CCCC1=O", "electron_affinity_kj_per_mol": 173}
{"radical": "C=CC1CC[CH]C1=O", "anion": "C=CC1CC[CH-]C1=O", "electron_affinity_kj_per_mol": 175}